Calculated bond strengths (isolated molecules, 298.15 K, some bonds left out, from a machine-learned potential, ±0.6 kcal/mol)

**C1CNCSCC(Oc2nnsn2)C1**

{"bond": "C-O", "radicals_formed": "[O]C1CCCNCSC1 + [c]1nnsn1", "bond_dissociation_enthalpy_kcal_per_mol": 108.4}
{"bond": "C-H", "radicals_formed": "[CH]1CNCSCC(Oc2nnsn2)C1 + [H]", "bond_dissociation_enthalpy_kcal_per_mol": 94.9}
{"bond": "C-H", "radicals_formed": "[CH]1CCC(Oc2nnsn2)CSCN1 + [H]", "bond_dissociation_enthalpy_kcal_per_mol": 92.5}
{"bond": "N-H", "radicals_formed": "C1C[N]CSCC(Oc2nnsn2)C1 + [H]", "bond_dissociation_enthalpy_kcal_per_mol": 94.2}
{"bond": "C-H", "radicals_formed": "[CH]1NCCCC(Oc2nnsn2)CS1 + [H]", "bond_dissociation_enthalpy_kcal_per_mol": 88.8}
{"bond": "C-H", "radicals_formed": "[CH]1SCNCCCC1Oc1nnsn1 + [H]", "bond_dissociation_enthalpy_kcal_per_mol": 96.2}
{"bond": "C-H", "radicals_formed": "C1CNCSC[C](Oc2nnsn2)C1 + [H]", "bond_dissociation_enthalpy_kcal_per_mol": 94.9}
{"bond": "C-H", "radicals_formed": "[CH]1CCNCSCC1Oc1nnsn1 + [H]", "bond_dissociation_enthalpy_kcal_per_mol": 97.6}

**C1CNOC2OCCCC2C1**

{"bond": "C-H", "radicals_formed": "[CH]1CNOC2OCCCC2C1 + [H]", "bond_dissociation_enthalpy_kcal_per_mol": 97.8}
{"bond": "C-H", "radicals_formed": "[CH]1CCC2CCCOC2ON1 + [H]", "bond_dissociation_enthalpy_kcal_per_mol": 94.1}
{"bond": "N-H", "radicals_formed": "C1C[N]OC2OCCCC2C1 + [H]", "bond_dissociation_enthalpy_kcal_per_mol": 90.3}
{"bond": "C-H", "radicals_formed": "C1CNO[C]2OCCCC2C1 + [H]", "bond_dissociation_enthalpy_kcal_per_mol": 93.8}
{"bond": "C-H", "radicals_formed": "[CH]1CCC2CCCNOC2O1 + [H]", "bond_dissociation_enthalpy_kcal_per_mol": 95.9}
{"bond": "C-H", "radicals_formed": "[CH]1COC2ONCCCC2C1 + [H]", "bond_dissociation_enthalpy_kcal_per_mol": 100.1}
{"bond": "C-H", "radicals_formed": "[CH]1CCOC2ONCCCC12 + [H]", "bond_dissociation_enthalpy_kcal_per_mol": 99.6}
{"bond": "C-H", "radicals_formed": "C1CNOC2OCCC[C]2C1 + [H]", "bond_dissociation_enthalpy_kcal_per_mol": 97.1}
{"bond": "C-H", "radicals_formed": "[CH]1CCNOC2OCCCC12 + [H]", "bond_dissociation_enthalpy_kcal_per_mol": 98.7}